Enthalpies of homolysis, computed (gas phase, 298.15 K, ±0.02 eV)

OCCCCO

| bond | radicals formed | enthalpy of homolysis (eV) |
| --- | --- | --- |
| C-O | hydroxyl radical, [OH] + [CH2]CCCO | 4.162 |
| C-C | [CH2]O + [CH2]CCO | 3.820 |
| C-C | [CH2]CO + [CH2]CO | 3.954 |
| O-H | [O]CCCCO + hydrogen atom, [H] | 4.570 |
| C-H | O[CH]CCCO + hydrogen atom, [H] | 4.144 |
| C-H | OC[CH]CCO + hydrogen atom, [H] | 4.283 |

COCOCc1ccco1

| bond | radicals formed | enthalpy of homolysis (eV) |
| --- | --- | --- |
| C-O | methyl radical, [CH3] + [O]COCc1ccco1 | 3.602 |
| C-O | methoxy radical, C[O] + [CH2]OCc1ccco1 | 3.876 |
| C-O | [CH2]OC + [O]Cc1ccco1 | 3.891 |
| C-O | COC[O] + [CH2]c1ccco1 | 2.978 |
| C-C | [CH2]OCOC + [c]1ccco1 | 4.703 |
| C-H | [CH2]OCOCc1ccco1 + hydrogen atom, [H] | 4.205 |
| C-H | CO[CH]OCc1ccco1 + hydrogen atom, [H] | 4.269 |
| C-H | COCO[CH]c1ccco1 + hydrogen atom, [H] | 3.646 |
| C-H | COCOCc1[c]cco1 + hydrogen atom, [H] | 5.208 |
| C-H | COCOCc1c[c]co1 + hydrogen atom, [H] | 5.200 |
| C-H | COCOCc1cc[c]o1 + hydrogen atom, [H] | 5.187 |

C=COC(C=CC(F)F)B(O)O

| bond | radicals formed | enthalpy of homolysis (eV) |
| --- | --- | --- |
| C-O | vinyl radical, [CH]=C + [O]C(C=CC(F)F)B(O)O | 4.276 |
| C-O | C=C[O] + OB(O)[CH]C=CC(F)F | 2.092 |
| C-C | C=CO[CH]B(O)O + [CH]=CC(F)F | 3.994 |
| C-C | [CH]=CC(OC=C)B(O)O + F[CH]F | 4.627 |
| C-F | C=COC(C=C[CH]F)B(O)O + fluorine atom, [F] | 4.576 |
| C-B | C=CO[CH]C=CC(F)F + O[B]O | 3.764 |
| B-O | C=COC([B]O)C=CC(F)F + hydroxyl radical, [OH] | 6.612 |
| C-H | [CH]=COC(C=CC(F)F)B(O)O + hydrogen atom, [H] | 4.932 |
| C-H | C=[C]OC(C=CC(F)F)B(O)O + hydrogen atom, [H] | 4.790 |
| C-H | C=CO[C](C=CC(F)F)B(O)O + hydrogen atom, [H] | 3.500 |
| C-H | C=COC([C]=CC(F)F)B(O)O + hydrogen atom, [H] | 4.762 |
| C-H | C=COC(C=[C]C(F)F)B(O)O + hydrogen atom, [H] | 4.927 |
| C-H | C=COC(C=C[C](F)F)B(O)O + hydrogen atom, [H] | 3.953 |
| O-H | C=COC(C=CC(F)F)B([O])O + hydrogen atom, [H] | 5.182 |

C#CC(NB(O)O)C(=O)O

| bond | radicals formed | enthalpy of homolysis (eV) |
| --- | --- | --- |
| C-C | [C]#C + O=C(O)[CH]NB(O)O | 4.349 |
| C-N | C#C[CH]C(=O)O + [NH]B(O)O | 3.444 |
| B-N | C#CC([NH])C(=O)O + O[B]O | 5.441 |
| B-O | C#CC(N[B]O)C(=O)O + hydroxyl radical, [OH] | 6.421 |
| C-C | C#C[CH]NB(O)O + O=[C]O | 2.953 |
| C-O | C#CC([C]=O)NB(O)O + hydroxyl radical, [OH] | 4.720 |
| C-H | [C]#CC(NB(O)O)C(=O)O + hydrogen atom, [H] | 5.747 |
| C-H | C#C[C](NB(O)O)C(=O)O + hydrogen atom, [H] | 2.993 |
| N-H | C#CC([N]B(O)O)C(=O)O + hydrogen atom, [H] | 4.867 |
| O-H | C#CC(NB([O])O)C(=O)O + hydrogen atom, [H] | 5.081 |
| O-H | C#CC(NB(O)O)C([O])=O + hydrogen atom, [H] | 4.735 |

CC(=O)NCN=CCCc1ccccc1

| bond | radicals formed | enthalpy of homolysis (eV) |
| --- | --- | --- |
| C-C | methyl radical, [CH3] + O=[C]NCN=CCCc1ccccc1 | 3.846 |
| C-N | acetyl radical, C[C]=O + [NH]CN=CCCc1ccccc1 | 4.206 |
| C-N | CC([NH])=O + [CH2]N=CCCc1ccccc1 | 3.740 |
| C-N | [CH2]NC(C)=O + [N]=CCCc1ccccc1 | 3.070 |
| C-C | [CH]=NCNC(C)=O + [CH2]Cc1ccccc1 | 4.053 |
| C-C | [CH2]C=NCNC(C)=O + benzyl radical, [CH2]c1ccccc1 | 2.919 |
| C-C | [CH2]CC=NCNC(C)=O + phenyl radical, [c]1ccccc1 | 4.481 |
| C-H | [CH2]C(=O)NCN=CCCc1ccccc1 + hydrogen atom, [H] | 4.267 |
| N-H | CC(=O)[N]CN=CCCc1ccccc1 + hydrogen atom, [H] | 4.727 |
| C-H | CC(=O)N[CH]N=CCCc1ccccc1 + hydrogen atom, [H] | 3.492 |
| C-H | CC(=O)NCN=[C]CCc1ccccc1 + hydrogen atom, [H] | 4.254 |
| C-H | CC(=O)NCN=C[CH]Cc1ccccc1 + hydrogen atom, [H] | 3.843 |
| C-H | CC(=O)NCN=CC[CH]c1ccccc1 + hydrogen atom, [H] | 3.824 |
| C-H | CC(=O)NCN=CCCc1[c]cccc1 + hydrogen atom, [H] | 4.878 |
| C-H | CC(=O)NCN=CCCc1c[c]ccc1 + hydrogen atom, [H] | 4.876 |
| C-H | CC(=O)NCN=CCCc1cc[c]cc1 + hydrogen atom, [H] | 4.895 |

NC(C(=O)NCC=O)c1ccccc1

| bond | radicals formed | enthalpy of homolysis (eV) |
| --- | --- | --- |
| C-N | amino radical, [NH2] + O=CCNC(=O)[CH]c1ccccc1 | 3.271 |
| C-C | N[CH]c1ccccc1 + O=[C]NCC=O | 3.081 |
| C-N | NC([C]=O)c1ccccc1 + [NH]CC=O | 4.333 |
| C-N | [NH]C(=O)C(N)c1ccccc1 + [CH2]C=O | 3.945 |
| C-C | [CH2]NC(=O)C(N)c1ccccc1 + formyl radical, [CH]=O | 3.341 |
| C-C | N[CH]C(=O)NCC=O + phenyl radical, [c]1ccccc1 | 3.877 |
| N-H | [NH]C(C(=O)NCC=O)c1ccccc1 + hydrogen atom, [H] | 4.438 |
| C-H | N[C](C(=O)NCC=O)c1ccccc1 + hydrogen atom, [H] | 3.309 |
| N-H | NC(C(=O)[N]CC=O)c1ccccc1 + hydrogen atom, [H] | 4.814 |
| C-H | NC(C(=O)N[CH]C=O)c1ccccc1 + hydrogen atom, [H] | 3.513 |
| C-H | NC(C(=O)NC[C]=O)c1ccccc1 + hydrogen atom, [H] | 3.921 |
| C-H | NC(C(=O)NCC=O)c1[c]cccc1 + hydrogen atom, [H] | 4.933 |
| C-H | NC(C(=O)NCC=O)c1c[c]ccc1 + hydrogen atom, [H] | 4.887 |
| C-H | NC(C(=O)NCC=O)c1cc[c]cc1 + hydrogen atom, [H] | 4.894 |

O=S(=O)(C1CCOc2ccccc21)C(F)(F)C1CC1C#CN1CC1

| bond | radicals formed | enthalpy of homolysis (eV) |
| --- | --- | --- |
| C-S | O=[S](=O)C(F)(F)C1CC1C#CN1CC1 + [CH]1CCOc2ccccc21 | 2.456 |
| C-S | O=[S](=O)C1CCOc2ccccc21 + F[C](F)C1CC1C#CN1CC1 | 2.699 |
| C-F | O=S(=O)([C](F)C1CC1C#CN1CC1)C1CCOc2ccccc21 + fluorine atom, [F] | 4.859 |
| C-C | O=S(=O)([C](F)F)C1CCOc2ccccc21 + C(#CN1CC1)C1[CH]C1 | 4.638 |
| C-C | O=S(=O)(C1CCOc2ccccc21)C(F)(F)C1[CH]C1 + [C]#CN1CC1 | 5.405 |
| C-N | [C]#CC1CC1C(F)(F)S(=O)(=O)C1CCOc2ccccc21 + C1C[N]1 | 4.739 |
| C-H | O=S(=O)([C]1CCOc2ccccc21)C(F)(F)C1CC1C#CN1CC1 + hydrogen atom, [H] | 3.685 |
| C-H | O=S(=O)(C1[CH]COc2ccccc21)C(F)(F)C1CC1C#CN1CC1 + hydrogen atom, [H] | 4.327 |
| C-H | O=S(=O)(C1C[CH]Oc2ccccc21)C(F)(F)C1CC1C#CN1CC1 + hydrogen atom, [H] | 4.178 |
| C-H | O=S(=O)(C1CCOc2[c]cccc21)C(F)(F)C1CC1C#CN1CC1 + hydrogen atom, [H] | 4.984 |
| C-H | O=S(=O)(C1CCOc2c[c]ccc21)C(F)(F)C1CC1C#CN1CC1 + hydrogen atom, [H] | 4.892 |
| C-H | O=S(=O)(C1CCOc2cc[c]cc21)C(F)(F)C1CC1C#CN1CC1 + hydrogen atom, [H] | 4.939 |
| C-H | O=S(=O)(C1CCOc2ccc[c]c21)C(F)(F)C1CC1C#CN1CC1 + hydrogen atom, [H] | 4.913 |
| C-H | O=S(=O)(C1CCOc2ccccc21)C(F)(F)[C]1CC1C#CN1CC1 + hydrogen atom, [H] | 4.772 |
| C-H | O=S(=O)(C1CCOc2ccccc21)C(F)(F)C1[CH]C1C#CN1CC1 + hydrogen atom, [H] | 4.772 |
| C-H | O=S(=O)(C1CCOc2ccccc21)C(F)(F)C1C[C]1C#CN1CC1 + hydrogen atom, [H] | 4.197 |
| C-H | O=S(=O)(C1CCOc2ccccc21)C(F)(F)C1CC1C#CN1[CH]C1 + hydrogen atom, [H] | 4.595 |

CC(C)C1CCC(N)C(C#N)C1

| bond | radicals formed | enthalpy of homolysis (eV) |
| --- | --- | --- |
| C-C | methyl radical, [CH3] + C[CH]C1CCC(N)C(C#N)C1 | 3.779 |
| C-C | isopropyl radical, C[CH]C + N#CC1C[CH]CCC1N | 3.726 |
| C-N | CC(C)C1CC[CH]C(C#N)C1 + amino radical, [NH2] | 3.851 |
| C-C | CC(C)C1C[CH]C(N)CC1 + [C]#N | 5.290 |
| C-H | [CH2]C(C)C1CCC(N)C(C#N)C1 + hydrogen atom, [H] | 4.403 |
| C-H | C[C](C)C1CCC(N)C(C#N)C1 + hydrogen atom, [H] | 4.186 |
| C-H | CC(C)[C]1CCC(N)C(C#N)C1 + hydrogen atom, [H] | 4.212 |
| C-H | CC(C)C1[CH]CC(N)C(C#N)C1 + hydrogen atom, [H] | 4.293 |
| C-H | CC(C)C1C[CH]C(N)C(C#N)C1 + hydrogen atom, [H] | 4.336 |
| C-H | CC(C)C1CC[C](N)C(C#N)C1 + hydrogen atom, [H] | 3.980 |
| N-H | CC(C)C1CCC([NH])C(C#N)C1 + hydrogen atom, [H] | 4.420 |
| C-H | CC(C)C1CCC(N)[C](C#N)C1 + hydrogen atom, [H] | 3.955 |
| C-H | CC(C)C1[CH]C(C#N)C(N)CC1 + hydrogen atom, [H] | 4.321 |